Calculated bonds broken and formed (gas phase, 298.15 K, bond dissociation enthalpies in kcal/mol, ±0.5 kcal/mol)

O=C1CCC(Br)CC1Cl + F -> O=C1CCC(Br)CC1F + Cl: ΔH 5.3 kcal/mol
  broken: C-Cl in O=C1CCC(Br)CC1Cl 74.8, F-H in F 136.3
  formed: C-F in O=C1CCC(Br)CC1F 102.8, Cl-H in Cl 103.0